Conformers, computed (gas phase, atoms numbered as in the SMILES, hydrogens last, from a machine-learned potential, ±0.1 kcal/mol)

CC(C)(C)[C@H]1O[C@H]1Cc1ccccc1

conformer	shape	relative energy (kcal/mol)
1	C1-C2-C5-O6 -165°; O6-C7-C8-C9 146°; C7-C8-C9-C10 36°	0.00
2	C1-C2-C5-O6 74°; O6-C7-C8-C9 148°; C7-C8-C9-C10 -158°	0.02
3	C1-C2-C5-O6 -170°; O6-C7-C8-C9 -86°; C7-C8-C9-C10 -115°	0.05
4	C1-C2-C5-O6 76°; O6-C7-C8-C9 170°; C7-C8-C9-C10 -100°	0.14

CC(C)(C)[C@H]1O[C@@H]1Cc1ccccc1

conformer	shape	relative energy (kcal/mol)
1	C1-C2-C5-O6 -170°; O6-C7-C8-C9 -163°; C7-C8-C9-C10 80°	0.00
2	C1-C2-C5-O6 -169°; O6-C7-C8-C9 -161°; C7-C8-C9-C10 -85°	0.05
3	C1-C2-C5-O6 -50°; O6-C7-C8-C9 -167°; C7-C8-C9-C10 70°	0.07
4	C1-C2-C5-O6 -167°; O6-C7-C8-C9 -158°; C7-C8-C9-C10 -87°	0.10
5	C1-C2-C5-O6 -48°; O6-C7-C8-C9 -51°; C7-C8-C9-C10 -100°	0.19

CCCSC

conformer	shape	relative energy (kcal/mol)
1	C1-C2-C3-S4 178°; C2-C3-S4-C5 71°	0.00
2	C1-C2-C3-S4 -62°; C2-C3-S4-C5 -67°	0.05
3	C1-C2-C3-S4 180°; C2-C3-S4-C5 180°	0.15
4	C1-C2-C3-S4 -66°; C2-C3-S4-C5 -180°	0.44
5	C1-C2-C3-S4 63°; C2-C3-S4-C5 -97°	0.91

15
CCCSC conformer 1, 0.00 kcal/mol
C 1.700 0.422 -1.350
C 0.782 -0.358 -0.417
C -0.678 0.002 -0.645
S -1.853 -0.915 0.373
C -1.513 -0.178 1.979
H 2.744 0.161 -1.186
H 1.594 1.496 -1.194
H 1.461 0.213 -2.393
H 0.908 -1.430 -0.569
H 1.052 -0.154 0.620
H -0.962 -0.221 -1.674
H -0.843 1.070 -0.489
H -1.643 0.902 1.938
H -2.237 -0.593 2.676
H -0.512 -0.417 2.331

15
CCCSC conformer 2, 0.05 kcal/mol
C 0.203 1.777 0.772
C 0.880 0.694 -0.054
C -0.013 0.120 -1.147
S -1.518 -0.700 -0.572
C -0.796 -2.120 0.266
H 0.891 2.197 1.504
H -0.661 1.379 1.300
H -0.144 2.589 0.132
H 1.772 1.100 -0.538
H 1.227 -0.111 0.597
H 0.540 -0.585 -1.769
H -0.369 0.920 -1.798
H -0.266 -1.830 1.171
H -1.620 -2.775 0.538
H -0.124 -2.657 -0.401

15
CCCSC conformer 3, 0.15 kcal/mol
C -1.649 1.498 0.931
C -1.320 0.105 0.413
C 0.129 0.004 -0.036
S 0.480 -1.662 -0.637
C 2.211 -1.441 -1.075
H -2.689 1.565 1.246
H -1.022 1.755 1.785
H -1.484 2.249 0.158
H -1.973 -0.147 -0.423
H -1.504 -0.637 1.192
H 0.800 0.230 0.795
H 0.328 0.718 -0.838
H 2.568 -2.387 -1.473
H 2.321 -0.672 -1.838
H 2.803 -1.179 -0.200

15
CCCSC conformer 4, 0.44 kcal/mol
C -1.263 -1.499 0.986
C -0.575 -1.356 -0.365
C 0.448 -0.229 -0.405
S -0.358 1.379 -0.211
C 1.102 2.425 -0.307
H -1.949 -2.345 0.984
H -1.829 -0.605 1.238
H -0.530 -1.662 1.776
H -0.058 -2.286 -0.612
H -1.317 -1.193 -1.148
H 0.980 -0.231 -1.358
H 1.181 -0.354 0.396
H 0.768 3.456 -0.220
H 1.788 2.205 0.508
H 1.610 2.296 -1.261

CC(C)c1ccccc1C(F)F

conformer	shape	relative energy (kcal/mol)
1	C1-C2-C4-C5 -62°; C8-C9-C10-F11 120°	0.00
2	C1-C2-C4-C5 -67°; C8-C9-C10-F11 121°	0.02
3	C1-C2-C4-C5 122°; C8-C9-C10-F11 -78°	2.55
4	C1-C2-C4-C5 -135°; C8-C9-C10-F11 -134°	3.91

OB(O)/C=C/[C@H]1C[C@@H]1Oc1ccccc1

conformer	shape	relative energy (kcal/mol)
1	H16-O1-B2-O3 0°; O1-B2-O3-H17 180°; O1-B2-C4-C5 0°; C4-C5-C6-C7 -22°; C7-C8-O9-C10 -153°	0.00
2	H16-O1-B2-O3 180°; O1-B2-O3-H17 0°; O1-B2-C4-C5 179°; C4-C5-C6-C7 8°; C7-C8-O9-C10 81°	1.19
3	H16-O1-B2-O3 0°; O1-B2-O3-H17 0°; O1-B2-C4-C5 1°; C4-C5-C6-C7 -27°; C7-C8-O9-C10 -153°	2.41
4	H16-O1-B2-O3 0°; O1-B2-O3-H17 0°; O1-B2-C4-C5 0°; C4-C5-C6-C7 144°; C7-C8-O9-C10 82°	2.82
5	H16-O1-B2-O3 0°; O1-B2-O3-H17 0°; O1-B2-C4-C5 -3°; C4-C5-C6-C7 -26°; C7-C8-O9-C10 83°	3.64

OB(O)/C=C\[C@H]1C[C@H]1Oc1ccccc1

conformer	shape	relative energy (kcal/mol)
1	H16-O1-B2-O3 0°; O1-B2-O3-H17 -180°; O1-B2-C4-C5 4°; C4-C5-C6-C7 148°; C7-C8-O9-C10 153°	0.00
2	H16-O1-B2-O3 0°; O1-B2-O3-H17 -180°; O1-B2-C4-C5 6°; C4-C5-C6-C7 151°; C7-C8-O9-C10 151°	0.03
3	H16-O1-B2-O3 -172°; O1-B2-O3-H17 2°; O1-B2-C4-C5 46°; C4-C5-C6-C7 163°; C7-C8-O9-C10 149°	1.69
4	H16-O1-B2-O3 0°; O1-B2-O3-H17 0°; O1-B2-C4-C5 -1°; C4-C5-C6-C7 142°; C7-C8-O9-C10 -81°	4.12